Bonds broken and formed, calculated (gas phase, 298.15 K, bond dissociation enthalpies in kJ/mol, ±3 kJ/mol):

N#Cc1ccc(C2C=C(CC(=O)O)C2)cc1 + ClCl (chlorine) -> Cl (hydrogen chloride) + N#Cc1ccc(C2C=C(CC(=O)O)C2)cc1Cl: ΔH -115 kJ/mol
  broken: H-C in N#Cc1ccc(C2C=C(CC(=O)O)C2)cc1 478, Cl-Cl in ClCl (chlorine) 242
  formed: H-Cl in Cl (hydrogen chloride) 431, C-Cl in N#Cc1ccc(C2C=C(CC(=O)O)C2)cc1Cl 404